# Reaction enthalpies from bond strengths (computed, gas phase, 298.15 K, bond dissociation enthalpies in kcal/mol, from a machine-learned potential, ±0.4 kcal/mol)

OC(F)Cl + N -> NC(O)Cl + F; broken C-F in OC(F)Cl 115.9, N-H in N 107.2; formed C-N in NC(O)Cl 90.1, F-H in F 136.3; ΔH 223.1 - 226.4 = -3.3 kcal/mol